Electron affinities of radicals, calculated (gas phase, 298.15 K, from a machine-learned potential, ±0.5 kcal/mol):

radical: anion, electron affinity (kcal/mol)
[CH2]C(=O)ONCc1ccc(F)cc1: [CH2-]C(=O)ONCc1ccc(F)cc1, 51.6
CC(=O)O[N]Cc1ccc(F)cc1: CC(=O)O[N-]Cc1ccc(F)cc1, 37.0
CC[CH]C(=O)C=CCBr: CC[CH-]C(=O)C=CCBr, 51.6
[C]#CCOc1cccc(C(C)C)c1: [C-]#CCOc1cccc(C(C)C)c1, 78.4
[CH2]S(=O)(=O)c1cc(CN)on1: [CH2-]S(=O)(=O)c1cc(CN)on1, 62.1
CS(=O)(=O)c1cc(C[NH])on1: CS(=O)(=O)c1cc(C[NH-])on1, 37.4
[CH2]C(=O)Oc1c[nH]c2ccccc12: [CH2-]C(=O)Oc1c[nH]c2ccccc12, 47.4
CC(=O)OC1=C[N]c2ccccc21: CC(=O)Oc1c[n-]c2ccccc12, 59.3
C[N]c1nc(C#N)c[nH]1: C[N-]c1nc(C#N)c[nH]1, 50.1
CNC1=NC(C#N)=C[N]1: CNc1nc(C#N)c[n-]1, 62.1